## Conformers (computed, isolated molecules, atoms numbered as in the SMILES, hydrogens last, machine-learned potential, ±0.4 kJ/mol)

### CNc1ccc(N[C@@H](c2ccccc2)C(F)(F)F)nn1

conformer: shape | ΔE (kJ/mol)
- 1: C1-N2-C3-C4 -169°; C5-C6-N7-C8 -164°; C6-N7-C8-C9 75°; N7-C8-C9-C10 65°; N7-C8-C15-F16 -55° | 0.0
- 2: C1-N2-C3-C4 -26°; C5-C6-N7-C8 -167°; C6-N7-C8-C9 74°; N7-C8-C9-C10 64°; N7-C8-C15-F16 -176° | 2.2
- 3: C1-N2-C3-C4 26°; C5-C6-N7-C8 -163°; C6-N7-C8-C9 76°; N7-C8-C9-C10 65°; N7-C8-C15-F16 -55° | 2.3
- 4: C1-N2-C3-C4 -169°; C5-C6-N7-C8 40°; C6-N7-C8-C9 55°; N7-C8-C9-C10 30°; N7-C8-C15-F16 -59° | 4.3
- 5: C1-N2-C3-C4 -170°; C5-C6-N7-C8 -32°; C6-N7-C8-C9 82°; N7-C8-C9-C10 32°; N7-C8-C15-F16 57° | 4.9

### CCCC(=N)N

- 1: C1-C2-C3-C4 -60°; C2-C3-C4-N5 115°; C3-C4-N6-H15 -169° | 0.0
- 2: C1-C2-C3-C4 -180°; C2-C3-C4-N5 104°; C3-C4-N6-H15 -33° | 1.8
- 3: C1-C2-C3-C4 62°; C2-C3-C4-N5 63°; C3-C4-N6-H15 -28° | 2.3
- 4: C1-C2-C3-C4 72°; C2-C3-C4-N5 18°; C3-C4-N6-H15 168° | 5.2
- 5: C1-C2-C3-C4 -180°; C2-C3-C4-N5 104°; C3-C4-N6-H15 161° | 6.6

### NS(=O)(=O)c1cccc(OC(=O)/C=C\c2nc[nH]n2)c1

- 1: H21-N1-S2-O3 -137°; N1-S2-C5-C6 95°; C8-C9-O10-C11 -131°; C9-O10-C11-O12 16°; O10-C11-C13-C14 79° | 0.0
- 2: H21-N1-S2-O3 -1°; N1-S2-C5-C6 -95°; C8-C9-O10-C11 -63°; C9-O10-C11-O12 17°; O10-C11-C13-C14 69° | 3.7
- 3: H21-N1-S2-O3 132°; N1-S2-C5-C6 92°; C8-C9-O10-C11 -52°; C9-O10-C11-O12 -11°; O10-C11-C13-C14 -63° | 7.3
- 4: H21-N1-S2-O3 -129°; N1-S2-C5-C6 92°; C8-C9-O10-C11 54°; C9-O10-C11-O12 9°; O10-C11-C13-C14 71° | 8.4
- 5: H21-N1-S2-O3 -4°; N1-S2-C5-C6 87°; C8-C9-O10-C11 52°; C9-O10-C11-O12 10°; O10-C11-C13-C14 65° | 8.4

### N#CC/C=C(\C(F)F)C1CC1

- 1: C2-C3-C4-C5 136°; C4-C5-C6-F7 52°; C4-C5-C9-C10 28° | 0.0
- 2: C2-C3-C4-C5 132°; C4-C5-C6-F7 59°; C4-C5-C9-C10 -97° | 1.1
- 3: C2-C3-C4-C5 154°; C4-C5-C6-F7 128°; C4-C5-C9-C10 28° | 1.7
- 4: C2-C3-C4-C5 163°; C4-C5-C6-F7 23°; C4-C5-C9-C10 -101° | 2.6

### CO[C@@H](Cc1cccnc1C)C[C@H]1CCCC[C@@H]1OC

- 1: C1-O2-C3-C4 162°; O2-C3-C4-C5 -166°; C3-C4-C5-C6 -94°; O2-C3-C12-C13 -58°; C3-C12-C13-C14 80°; C12 on C13 equatorial; O19 on C18 equatorial | 0.0
- 2: C1-O2-C3-C4 112°; O2-C3-C4-C5 -63°; C3-C4-C5-C6 90°; O2-C3-C12-C13 61°; C3-C12-C13-C14 65°; C12 on C13 equatorial; O19 on C18 equatorial | 0.5
- 3: C1-O2-C3-C4 -60°; O2-C3-C4-C5 -58°; C3-C4-C5-C6 -2°; O2-C3-C12-C13 47°; C3-C12-C13-C14 63°; C12 on C13 equatorial; O19 on C18 equatorial | 4.8
- 4: C1-O2-C3-C4 160°; O2-C3-C4-C5 -67°; C3-C4-C5-C6 0°; O2-C3-C12-C13 -174°; C3-C12-C13-C14 176°; C12 on C13 equatorial; O19 on C18 equatorial | 7.2
- 5: C1-O2-C3-C4 152°; O2-C3-C4-C5 -74°; C3-C4-C5-C6 89°; O2-C3-C12-C13 -51°; C3-C12-C13-C14 -55°; C12 on C13 equatorial; O19 on C18 equatorial | 11.5

### C#CCCC(=O)O/N=C/CC

- 1: C2-C3-C4-C5 180°; C3-C4-C5-O6 0°; C4-C5-O7-N8 0°; C5-O7-N8-C9 178°; N8-C9-C10-C11 117° | 0.0
- 2: C2-C3-C4-C5 179°; C3-C4-C5-O6 0°; C4-C5-O7-N8 180°; C5-O7-N8-C9 -180°; N8-C9-C10-C11 1° | 0.1
- 3: C2-C3-C4-C5 -180°; C3-C4-C5-O6 3°; C4-C5-O7-N8 180°; C5-O7-N8-C9 177°; N8-C9-C10-C11 118° | 0.7
- 4: C2-C3-C4-C5 -70°; C3-C4-C5-O6 -27°; C4-C5-O7-N8 178°; C5-O7-N8-C9 -176°; N8-C9-C10-C11 -117° | 3.7
- 5: C2-C3-C4-C5 -73°; C3-C4-C5-O6 -8°; C4-C5-O7-N8 2°; C5-O7-N8-C9 -179°; N8-C9-C10-C11 0° | 3.9